## Computed bonds broken and formed (isolated molecules, 298.15 K, bond dissociation enthalpies in kcal/mol, machine-learned potential, ±0.6 kcal/mol)

CN=CCc1ccc(C#N)cc1 + S → CS + N#Cc1ccc(CC=N)cc1: ΔH 1.2 kcal/mol
  broken: C-N in CN=CCc1ccc(C#N)cc1 75.2, S-H in S 90.9
  formed: C-S in CS 74.4, N-H in N#Cc1ccc(CC=N)cc1 90.5

CN=CCc1ccc(C(F)(F)F)cc1 + S → CS + N=CCc1ccc(C(F)(F)F)cc1: ΔH 1.2 kcal/mol
  broken: C-N in CN=CCc1ccc(C(F)(F)F)cc1 75.0, S-H in S 90.9
  formed: C-S in CS 74.4, N-H in N=CCc1ccc(C(F)(F)F)cc1 90.3